Computed vibrations (isolated molecules, harmonic)

CC(=O)O/C(=C/OC(F)(F)F)C1CC1, C8H9F3O3

Harmonic vibrations (cm^-1): 13, 44, 55, 56, 65, 84, 96, 146, 189, 251, 277, 314, 330, 416, 447, 507, 555, 586, 600, 625, 650, 661, 717, 772, 798, 817, 836, 897, 920, 925, 959, 1024, 1058, 1070, 1083, 1086, 1133, 1168, 1204, 1214, 1222, 1232, 1262, 1272, 1316, 1341, 1410, 1441, 1473, 1480, 1488, 1514, 1760, 1832, 3066, 3142, 3155, 3160, 3185, 3209, 3232, 3243, 3256
Zero-point energy: 104.8 kcal/mol
Entropy at 298.15 K (vibrations below 60 cm^-1 counted as 60): 509.3 J/(mol K)
Rotational constants (GHz): 1.096, 0.387, 0.326

CC(=O)O/C(=C\[Si](C)(C)C)C1CC1, C10H18O2Si

Harmonic vibrations (cm^-1): 29, 41, 53, 66, 77, 89, 110, 138, 153, 157, 170, 172, 191, 199, 225, 239, 264, 333, 357, 454, 487, 582, 622, 632, 676, 678, 702, 705, 737, 766, 779, 796, 806, 839, 852, 861, 869, 882, 917, 953, 970, 1028, 1051, 1069, 1073, 1086, 1141, 1158, 1204, 1221, 1242, 1277, 1284, 1288, 1295, 1408, 1413, 1456, 1458, 1462, 1468, 1471, 1472, 1478, 1480, 1487, 1514, 1690, 1809, 3026, 3028, 3029, 3063, 3108, 3109, 3109, 3111, 3119, 3120, 3137, 3148, 3154, 3156, 3181, 3185, 3237, 3250
Zero-point energy: 162.1 kcal/mol
Entropy at 298.15 K (vibrations below 60 cm^-1 counted as 60): 562.6 J/(mol K)
Rotational constants (GHz): 0.810, 0.533, 0.390

CC(=O)O/C(=C\c1ccc(C#N)cc1)C1CC1, C14H13NO2

Harmonic vibrations (cm^-1): 21, 39, 54, 56, 65, 85, 99, 123, 153, 176, 207, 244, 286, 348, 359, 408, 409, 470, 498, 530, 550, 563, 583, 601, 650, 699, 729, 749, 789, 826, 844, 854, 854, 863, 876, 915, 945, 966, 980, 994, 1033, 1040, 1056, 1069, 1087, 1089, 1130, 1130, 1178, 1199, 1204, 1224, 1226, 1236, 1256, 1307, 1331, 1351, 1407, 1421, 1441, 1475, 1479, 1487, 1517, 1546, 1601, 1658, 1726, 1821, 2278, 3064, 3140, 3154, 3156, 3160, 3183, 3185, 3188, 3201, 3211, 3222, 3242, 3256
Zero-point energy: 148.4 kcal/mol
Entropy at 298.15 K (vibrations below 60 cm^-1 counted as 60): 544.6 J/(mol K)
Rotational constants (GHz): 0.962, 0.254, 0.219

CC(=O)O/C(=C/c1ccc(Cl)cc1)C1CC1, C13H13ClO2

Harmonic vibrations (cm^-1): 30, 32, 46, 59, 73, 97, 104, 142, 181, 209, 249, 268, 297, 355, 380, 400, 418, 454, 517, 546, 588, 623, 644, 685, 717, 736, 751, 804, 836, 839, 841, 850, 902, 928, 954, 963, 968, 983, 1028, 1035, 1058, 1071, 1086, 1096, 1121, 1124, 1136, 1158, 1199, 1204, 1222, 1240, 1266, 1306, 1328, 1342, 1409, 1423, 1438, 1474, 1480, 1487, 1514, 1531, 1611, 1644, 1717, 1809, 3066, 3141, 3148, 3153, 3166, 3178, 3180, 3182, 3202, 3212, 3216, 3235, 3248
Zero-point energy: 143.5 kcal/mol
Entropy at 298.15 K (vibrations below 60 cm^-1 counted as 60): 532.4 J/(mol K)
Rotational constants (GHz): 1.262, 0.195, 0.185